## Heats of reaction, computed (isolated molecules, 298.15 K, ±0.5 kcal/mol)

reaction	reaction enthalpy (kcal/mol)	ΔG (kcal/mol)	log10 K
CS[SiH2]CNC(C)=O + water (O) = acetic acid (CC(=O)O) + CS[SiH2]CN	7.5	5.5	-4.1
CS[SiH2]CNC(C)=O + methane (C) = ethane (CC) + CS[SiH2]CNC=O	9.1	8.7	-6.4
CS[SiH2]C[SiH3] + chlorine (ClCl) = CS[SiH2]C([SiH3])Cl + hydrogen chloride (Cl)	-23.5	-23.2	17.0
CS[SiH2]C[SiH3] + chlorine (ClCl) = [SiH3]C[SiH2]SCCl + hydrogen chloride (Cl)	-26.5	-26.1	19.2
C[SiH2]B(O)O + chlorine (ClCl) = OB(O)[SiH2]CCl + hydrogen chloride (Cl)	-26.8	-25.8	18.9
C[SiH2]Br + chlorine (ClCl) = ClC[SiH2]Br + hydrogen chloride (Cl)	-23.6	-23.4	17.1